**Bond strengths (computed, gas phase, 298.15 K, some bonds left out, ±0.03 eV)**

**CP(C)C1CC1C=Cc1ccc([N+](=O)[O-])cc1**

bond	radicals formed	bond dissociation enthalpy (eV)
C-P	[CH3] + C[P]C1CC1C=Cc1ccc([N+](=O)[O-])cc1	3.264
C-P	C[P]C + O=[N+]([O-])c1ccc(C=CC2[CH]C2)cc1	3.646
C-C	CP(C)C1[CH]C1 + [CH]=Cc1ccc([N+](=O)[O-])cc1	4.866
C-C	[CH]=CC1CC1P(C)C + O=[N+]([O-])c1cc[c]cc1	5.176
C-H	[CH2]P(C)C1CC1C=Cc1ccc([N+](=O)[O-])cc1 + [H]	4.255
C-H	CP(C)[C]1CC1C=Cc1ccc([N+](=O)[O-])cc1 + [H]	4.346
C-H	CP(C)C1[CH]C1C=Cc1ccc([N+](=O)[O-])cc1 + [H]	4.750
C-H	CP(C)C1C[C]1C=Cc1ccc([N+](=O)[O-])cc1 + [H]	3.924
C-H	CP(C)C1CC1[C]=Cc1ccc([N+](=O)[O-])cc1 + [H]	4.667
C-H	CP(C)C1CC1C=[C]c1ccc([N+](=O)[O-])cc1 + [H]	4.517
C-H	CP(C)C1CC1C=Cc1[c]cc([N+](=O)[O-])cc1 + [H]	4.915
C-H	CP(C)C1CC1C=Cc1c[c]c([N+](=O)[O-])cc1 + [H]	5.019

**C#CCOC(=O)OC**

bond	radicals formed	bond dissociation enthalpy (eV)
C-C	[C]#C + [CH2]OC(=O)OC	5.251
C-O	C#C[CH2] + COC([O])=O	3.234
C-O	C#CC[O] + CO[C]=O	4.423
C-O	C#CCO[C]=O + C[O]	4.451
C-O	C#CCOC([O])=O + [CH3]	3.838
C-H	[C]#CCOC(=O)OC + [H]	5.794
C-H	C#C[CH]OC(=O)OC + [H]	3.801
C-H	C#CCOC(=O)O[CH2] + [H]	4.337

**CC(=O)Nc1nc2ccc(CO)cc2[nH]1**

bond	radicals formed	bond dissociation enthalpy (eV)
C-C	[CH3] + O=[C]Nc1nc2ccc(CO)cc2[nH]1	3.969
C-N	C[C]=O + [NH]c1nc2ccc(CO)cc2[nH]1	3.596
C-N	CC([NH])=O + OCc1ccc2n[c][nH]c2c1	5.258
C-C	CC(=O)Nc1nc2cc[c]cc2[nH]1 + [CH2]O	4.322
C-O	[CH2]c1ccc2nc(NC(C)=O)[nH]c2c1 + [OH]	3.518
C-H	[CH2]C(=O)Nc1nc2ccc(CO)cc2[nH]1 + [H]	4.242
N-H	CC(=O)[N]c1nc2ccc(CO)cc2[nH]1 + [H]	4.128
C-H	CC(=O)Nc1nc2[c]cc(CO)cc2[nH]1 + [H]	4.960
C-H	CC(=O)Nc1nc2c[c]c(CO)cc2[nH]1 + [H]	4.900
C-H	CC(=O)Nc1nc2ccc([CH]O)cc2[nH]1 + [H]	3.610
O-H	CC(=O)Nc1nc2ccc(C[O])cc2[nH]1 + [H]	4.540
C-H	CC(=O)Nc1nc2ccc(CO)[c]c2[nH]1 + [H]	4.959
N-H	CC(=O)NC1=Nc2ccc(CO)cc2[N]1 + [H]	4.129